Gate cut from different solids and heated, 1.5 ps at each temperature, computed

cut from             atoms      300 K                         700 K                         1100 K                        1600 K                                 2200 K
cubic boron nitride  B11H38N11  holds its shape               holds its shape               holds its shape               holds its shape                        breaks up
germanium            Ge8H12     bends but holds               bends but holds               bends but holds               bends but holds                        bends but holds
table salt           Na15Cl15   loses its shape without heat  loses its shape without heat  loses its shape without heat  loses its shape without heat           loses its shape without heat
silicon carbide      C4H12Si4   bends but holds               bends but holds               bends but holds               bends but holds                        bends but holds
magnesium oxide      Mg15O15    holds its shape               holds its shape               bends but holds               bends but holds                        bends but holds
copper               Cu34       loses its shape without heat  loses its shape without heat  loses its shape without heat  loses its shape without heat           loses its shape without heat
silver               Ag26       loses its shape without heat  loses its shape without heat  loses its shape without heat  loses its shape without heat           loses its shape without heat
silver chloride      Ag12Cl12   loses its shape without heat  loses its shape without heat  loses its shape without heat  loses its shape without heat           loses its shape without heat
diamond              C8H12      bends but holds               bends but holds               bends but holds               bends but holds                        bends but holds
zinc oxide           Zn10O10    bends but holds               bends but holds               bends but holds               bends but holds                        bends but holds
calcium oxide        Ca13O13    bends but holds               bends but holds               bends but holds               bends but holds                        rearranges
silicon              H14Si9     holds its shape               bends but holds               bends but holds               bends but holds                        holds its shape
potassium bromide    K11Br11    bends but holds               bends but holds               bends but holds               rearranges                             loses its order and sheds a piece
lithium fluoride     Li15F15    bends but holds               rearranges                    rearranges                    loses its order and draws into a ball  loses its order